## Conformers (computed, isolated molecules, atoms numbered as in the SMILES, hydrogens last, ±0.4 kJ/mol)

### COC(=O)c1cc(OC)nnc1C(=O)O

{"conformer": "1", "shape": "C1-O2-C3-O4 10°; O2-C3-C5-C6 -107°; C6-C7-O8-C9 180°; N11-C12-C13-O14 -174°; C12-C13-O15-H23 -2°; hydrogen bond O15-H···N11 1.98 Å", "energy_above_the_lowest_kj_per_mol": 0.0}
{"conformer": "2", "shape": "C1-O2-C3-O4 8°; O2-C3-C5-C6 -124°; C6-C7-O8-C9 179°; N11-C12-C13-O14 -150°; C12-C13-O15-H23 -177°", "energy_above_the_lowest_kj_per_mol": 14.7}
{"conformer": "3", "shape": "C1-O2-C3-O4 3°; O2-C3-C5-C6 -58°; C6-C7-O8-C9 179°; N11-C12-C13-O14 145°; C12-C13-O15-H23 178°", "energy_above_the_lowest_kj_per_mol": 17.4}
{"conformer": "4", "shape": "C1-O2-C3-O4 10°; O2-C3-C5-C6 -108°; C6-C7-O8-C9 -1°; N11-C12-C13-O14 -174°; C12-C13-O15-H23 -1°; hydrogen bond O15-H···N11 1.99 Å", "energy_above_the_lowest_kj_per_mol": 19.4}

### COC(=O)c1cc(OCc2[nH]ccc2S(N)(=O)=O)cc(N)n1

{"conformer": "1", "shape": "C1-O2-C3-O4 0°; O2-C3-C5-C6 176°; C6-C7-O8-C9 178°; C7-O8-C9-C10 -70°; O8-C9-C10-N11 -42°", "energy_above_the_lowest_kj_per_mol": 0.0}
{"conformer": "2", "shape": "C1-O2-C3-O4 -1°; O2-C3-C5-C6 -12°; C6-C7-O8-C9 6°; C7-O8-C9-C10 69°; O8-C9-C10-N11 41°", "energy_above_the_lowest_kj_per_mol": 2.9}
{"conformer": "3", "shape": "C1-O2-C3-O4 0°; O2-C3-C5-C6 -176°; C6-C7-O8-C9 4°; C7-O8-C9-C10 177°; O8-C9-C10-N11 110°", "energy_above_the_lowest_kj_per_mol": 4.4}
{"conformer": "4", "shape": "C1-O2-C3-O4 0°; O2-C3-C5-C6 -178°; C6-C7-O8-C9 1°; C7-O8-C9-C10 -180°; O8-C9-C10-N11 -4°", "energy_above_the_lowest_kj_per_mol": 5.6}
{"conformer": "5", "shape": "C1-O2-C3-O4 0°; O2-C3-C5-C6 3°; C6-C7-O8-C9 2°; C7-O8-C9-C10 180°; O8-C9-C10-N11 11°", "energy_above_the_lowest_kj_per_mol": 9.2}

### COC(=O)c1cc(S(=O)(=O)NCCO)ccc1Cc1ccccc1

{"conformer": "1", "shape": "C1-O2-C3-O4 -1°; O2-C3-C5-C6 33°; C6-C7-S8-O9 -28°; C7-S8-N11-C12 63°; S8-N11-C12-C13 174°", "energy_above_the_lowest_kj_per_mol": 0.0}
{"conformer": "2", "shape": "C1-O2-C3-O4 4°; O2-C3-C5-C6 -143°; C6-C7-S8-O9 159°; C7-S8-N11-C12 66°; S8-N11-C12-C13 -99°", "energy_above_the_lowest_kj_per_mol": 3.2}
{"conformer": "3", "shape": "C1-O2-C3-O4 0°; O2-C3-C5-C6 -30°; C6-C7-S8-O9 -176°; C7-S8-N11-C12 83°; S8-N11-C12-C13 176°", "energy_above_the_lowest_kj_per_mol": 5.7}
{"conformer": "4", "shape": "C1-O2-C3-O4 -1°; O2-C3-C5-C6 -17°; C6-C7-S8-O9 -54°; C7-S8-N11-C12 92°; S8-N11-C12-C13 -80°", "energy_above_the_lowest_kj_per_mol": 6.2}
{"conformer": "5", "shape": "C1-O2-C3-O4 2°; O2-C3-C5-C6 18°; C6-C7-S8-O9 37°; C7-S8-N11-C12 -84°; S8-N11-C12-C13 -176°", "energy_above_the_lowest_kj_per_mol": 8.4}

### COC(=O)c1cc(S)c(C(N)(F)F)c(N(C=O)NC#N)c1C

{"conformer": "1", "shape": "C1-O2-C3-O4 1°; O2-C3-C5-C6 24°; C6-C7-S8-H27 131°; C7-C9-C10-N11 -83°; C9-C10-N11-H28 171°; hydrogen bond N18-H···N11 2.22 Å", "energy_above_the_lowest_kj_per_mol": 0.0}
{"conformer": "2", "shape": "C1-O2-C3-O4 2°; O2-C3-C5-C6 20°; C6-C7-S8-H27 -158°; C7-C9-C10-N11 -73°; C9-C10-N11-H28 -178°; hydrogen bond N11-H···O17 2.14 Å", "energy_above_the_lowest_kj_per_mol": 1.3}
{"conformer": "3", "shape": "C1-O2-C3-O4 -1°; O2-C3-C5-C6 -31°; C6-C7-S8-H27 -156°; C7-C9-C10-N11 -75°; C9-C10-N11-H28 -52°; hydrogen bond N11-H···O17 2.14 Å", "energy_above_the_lowest_kj_per_mol": 2.4}
{"conformer": "4", "shape": "C1-O2-C3-O4 1°; O2-C3-C5-C6 24°; C6-C7-S8-H27 -25°; C7-C9-C10-N11 -80°; C9-C10-N11-H28 -54°", "energy_above_the_lowest_kj_per_mol": 10.9}
{"conformer": "5", "shape": "C1-O2-C3-O4 1°; O2-C3-C5-C6 -148°; C6-C7-S8-H27 -24°; C7-C9-C10-N11 -82°; C9-C10-N11-H28 176°; hydrogen bond N18-H···O17 2.08 Å", "energy_above_the_lowest_kj_per_mol": 12.5}

### COC(=O)c1cc(Sc2cccc(OC)n2)c(Cl)c([N+](=O)[O-])c1

{"conformer": "1", "shape": "C1-O2-C3-O4 0°; O2-C3-C5-C6 -179°; C6-C7-S8-C9 116°; C7-S8-C9-C10 174°; C12-C13-O14-C15 -177°", "energy_above_the_lowest_kj_per_mol": 0.0}
{"conformer": "2", "shape": "C1-O2-C3-O4 0°; O2-C3-C5-C6 -3°; C6-C7-S8-C9 -117°; C7-S8-C9-C10 -174°; C12-C13-O14-C15 176°", "energy_above_the_lowest_kj_per_mol": 0.2}
{"conformer": "3", "shape": "C1-O2-C3-O4 0°; O2-C3-C5-C6 -180°; C6-C7-S8-C9 112°; C7-S8-C9-C10 173°; C12-C13-O14-C15 -178°", "energy_above_the_lowest_kj_per_mol": 2.0}
{"conformer": "4", "shape": "C1-O2-C3-O4 0°; O2-C3-C5-C6 -1°; C6-C7-S8-C9 -112°; C7-S8-C9-C10 -174°; C12-C13-O14-C15 177°", "energy_above_the_lowest_kj_per_mol": 2.1}

### COC(=O)c1cc(Sc2ccccc2C(=O)O)c2ccccc2c1

{"conformer": "1", "shape": "C1-O2-C3-O4 0°; O2-C3-C5-C6 -1°; C6-C7-S8-C9 -112°; C7-S8-C9-C10 15°; C13-C14-C15-O16 -18°", "energy_above_the_lowest_kj_per_mol": 0.0}
{"conformer": "2", "shape": "C1-O2-C3-O4 0°; O2-C3-C5-C6 180°; C6-C7-S8-C9 -115°; C7-S8-C9-C10 19°; C13-C14-C15-O16 -24°", "energy_above_the_lowest_kj_per_mol": 0.3}
{"conformer": "3", "shape": "C1-O2-C3-O4 1°; O2-C3-C5-C6 -172°; C6-C7-S8-C9 -118°; C7-S8-C9-C10 -135°; C13-C14-C15-O16 51°", "energy_above_the_lowest_kj_per_mol": 6.4}
{"conformer": "4", "shape": "C1-O2-C3-O4 0°; O2-C3-C5-C6 -1°; C6-C7-S8-C9 -113°; C7-S8-C9-C10 41°; C13-C14-C15-O16 -139°", "energy_above_the_lowest_kj_per_mol": 6.5}
{"conformer": "5", "shape": "C1-O2-C3-O4 0°; O2-C3-C5-C6 -177°; C6-C7-S8-C9 -111°; C7-S8-C9-C10 43°; C13-C14-C15-O16 -136°", "energy_above_the_lowest_kj_per_mol": 6.6}